## Isomers, computed (gas phase, 298.15 K)

### C14H22N4O (±1.2 kJ/mol)

isomer,relative enthalpy (kJ/mol)
c1nnc(NC[C@H]2CCO[C@@H]3C[C@H]4CC[C@@H]4[C@H]3C2)[nH]1,85.9
c1nnc(NC[C@H]2CCO[C@@H]3C[C@H]4CC[C@H]4[C@@H]3C2)[nH]1,4.0
c1nnc(NC[C@H]2CCO[C@H]3C[C@H]4CC[C@H]4[C@@H]3C2)[nH]1,1.4
c1nnc(NC[C@H]2CCO[C@@H]3C[C@H]4CC[C@H]4[C@H]3C2)[nH]1,0.0

### C8H10N2 (±0.8 kJ/mol)

isomer,relative enthalpy (kJ/mol)
C/C=N\Cc1ccncc1,12.4
C/C=N/Cc1ccncc1,0.0

### C6H7NO (±0.8 kJ/mol)

isomer,relative enthalpy (kJ/mol)
C#C/C=C/C=N\OC,4.7
C#C/C=C\C=N/OC,4.5
C#C/C=C/C=N/OC,0.6
C#C/C=C\C=N\OC,0.0

### C10H9NS (±0.9 kJ/mol)

isomer,relative enthalpy (kJ/mol)
N#CC/C=C\C=C/c1cccs1,21.1
N#CC/C=C/C=C\c1cccs1,12.0
N#CC/C=C\C=C\c1cccs1,8.5
N#CC/C=C/C=C/c1cccs1,0.0

### C13H10N6O3 (±4 kJ/mol)

isomer,relative enthalpy (kJ/mol)
O=[N+]([O-])c1cc(CNc2ccc3nccnc3c2)c(O)nn1,338.1
O=C(Cc1[nH]nnc1O)c1cnnc(Oc2ccccc2)n1,213.5
O=C(CC(=O)c1cc2ncnnc2cn1)Nc1[nH]ccc1O,103.2
O=C(O[C@H]1NCOc2ncncc21)c1ccc2nn[nH]c2c1,47.0
O=C(NCC(=O)n1nnnc1O)c1ccc2ccccc2n1,20.3
COC(=O)c1cc2nccnc2cc1NC(=O)c1cnn[nH]1,0.0

### C8H15NO (±0.8 kJ/mol)

isomer,relative enthalpy (kJ/mol)
CCC/C=C\C(=O)CCN,8.4
CCC/C=C/C(=O)CCN,0.0